# Bonds broken and formed, calculated (gas phase, 298.15 K, bond dissociation enthalpies in kJ/mol, from a machine-learned potential, ±2 kJ/mol)

O=CN1CC(C(=O)O)CC1=O + OO → O + O=C(O)C1CC(=O)N(C(=O)O)C1: ΔH -355 kJ/mol
  broken: H-C in O=CN1CC(C(=O)O)CC1=O 408, O-O in OO 210
  formed: H-O in O 496, C-O in O=C(O)C1CC(=O)N(C(=O)O)C1 477

CP(C)COCCN + Cl → CP(C)C(Cl)OCCN + [H][H]: ΔH 47 kJ/mol
  broken: C-H in CP(C)COCCN 384, Cl-H in Cl 431
  formed: C-Cl in CP(C)C(Cl)OCCN 333, H-H in [H][H] 435